**Heats of reaction, calculated (isolated molecules, 298.15 K, ±3 kJ/mol)**

| reaction | reaction enthalpy (kJ/mol) | ΔG (kJ/mol) | log10 K |
| --- | --- | --- | --- |
| C#CN1CC(CC)C1 + methane, C -> C#CN1CC(C)C1 + ethane, CC | 12 | 9 | -1.5 |
| C#CN1CC(CC)C1 + chlorine, ClCl -> C#CN1CC(C(C)Cl)C1 + hydrogen chloride, Cl | -133 | -130 | 22.7 |
| C#CN1CC(CC)C1 + chlorine, ClCl -> C#CN1CC(CCCl)C1 + hydrogen chloride, Cl | -120 | -116 | 20.4 |
| C#CN1CC(CC)C1 + hydrogen, [H][H] -> C=CN1CC(CC)C1 | -197 | -157 | 27.6 |
| C#CC(C)(C)CC1CC1 + hydrogen, [H][H] -> C#CC(C)(C)CC(C)C | -149 | -114 | 20.0 |
| C#CC(C)(C)CC1CC1 + chlorine, ClCl -> C#CC(C)(C)C(Cl)C1CC1 + hydrogen chloride, Cl | -126 | -122 | 21.4 |
| C#CC(C)(C)CC1CC1 + hydrogen, [H][H] -> C#CC(C)(C)CCCC | -150 | -119 | 20.9 |
| C#CC(C)(C)CC1CC1 + hydrogen, [H][H] -> C=CC(C)(C)CC1CC1 | -167 | -128 | 22.5 |
| C#CC(C)(C)CC1CC1 + methane, C -> acetylene, C#C + CC(C)(C)CC1CC1 | 29 | 30 | -5.2 |
| C#CC(C)(C)CC1CC1 + methane, C -> C#CC(C)CC1CC1 + ethane, CC | 19 | 13 | -2.2 |
| C#CC(C)(C)CC1CC1 + chlorine, ClCl -> C#CC(C)(C)CC1(Cl)CC1 + hydrogen chloride, Cl | -117 | -112 | 19.7 |
| Nc1ccc(OO)cc1 + nitric acid, O[N+](=O)[O-] -> Nc1ccc(OO)c([N+](=O)[O-])c1 + water, O | -120 | -110 | 19.2 |
| Nc1ccc(OO)cc1 + dimethyl sulfide, CSC -> Nc1ccc(O)cc1 + dimethyl sulfoxide, CS(C)=O | -204 | -200 | 35.1 |
| Nc1ccc(OO)cc1 + chlorine, ClCl -> Nc1ccc(OO)cc1Cl + hydrogen chloride, Cl | -127 | -124 | 21.7 |
| Nc1ccc(OO)cc1 + nitric acid, O[N+](=O)[O-] -> Nc1ccc(OO)cc1[N+](=O)[O-] + water, O | -134 | -126 | 22.2 |
| Nc1ccc(OO)cc1 + hydrogen, [H][H] -> Nc1ccc(O)cc1 + water, O | -331 | -339 | 59.3 |
| Nc1ccc(OO)cc1 + chlorine, ClCl -> Nc1ccc(OO)c(Cl)c1 + hydrogen chloride, Cl | -122 | -118 | 20.6 |